**Conformers, calculated (isolated molecules, atoms numbered as in the SMILES, hydrogens last, machine-learned potential, ±0.4 kJ/mol)**

**C[C@@](N)(C#N)c1ccc([N+](=O)[O-])cc1**

| conformer | shape | relative energy (kJ/mol) |
| --- | --- | --- |
| 1 | C1-C2-N3-H18 177°; C1-C2-C6-C7 79°; C8-C9-N10-O11 179° | 0.00 |
| 2 | C1-C2-N3-H18 -62°; C1-C2-C6-C7 -8°; C8-C9-N10-O11 -180° | 14.69 |

**C[C@@](N)(C#N)c1cccs1**

| conformer | shape | relative energy (kJ/mol) |
| --- | --- | --- |
| 1 | C1-C2-N3-H14 178°; C1-C2-C6-C7 -97° | 0.00 |
| 2 | C1-C2-N3-H14 177°; C1-C2-C6-C7 90° | 5.26 |
| 3 | C1-C2-N3-H14 -176°; C1-C2-C6-C7 -130° | 8.88 |
| 4 | C1-C2-N3-H14 66°; C1-C2-C6-C7 15° | 10.18 |
| 5 | C1-C2-N3-H14 -69°; C1-C2-C6-C7 -4° | 13.85 |

**CC(N)(N)C#N**

| conformer | shape | relative energy (kJ/mol) |
| --- | --- | --- |
| 1 | C1-C2-N3-H10 68°; C1-C2-N4-H12 175° | 0.00 |
| 2 | C1-C2-N3-H10 -178°; C1-C2-N4-H12 179° | 6.24 |
| 3 | C1-C2-N3-H10 60°; C1-C2-N4-H12 -60° | 7.73 |
| 4 | C1-C2-N3-H10 66°; C1-C2-N4-H12 171° | 8.92 |
| 5 | C1-C2-N3-H10 -51°; C1-C2-N4-H12 57° | 25.37 |

**CC[C@@](C)(N)C#N**

| conformer | shape | relative energy (kJ/mol) |
| --- | --- | --- |
| 1 | C1-C2-C3-C4 -179°; C2-C3-N5-H16 65° | 0.00 |
| 2 | C1-C2-C3-C4 -58°; C2-C3-N5-H16 63° | 4.03 |
| 3 | C1-C2-C3-C4 180°; C2-C3-N5-H16 -59° | 8.59 |
| 4 | C1-C2-C3-C4 61°; C2-C3-N5-H16 -63° | 9.58 |
| 5 | C1-C2-C3-C4 -61°; C2-C3-N5-H16 -64° | 12.36 |

**CC[C@@](N)(C#N)[C@@H]1CO1**

| conformer | shape | relative energy (kJ/mol) |
| --- | --- | --- |
| 1 | C1-C2-C3-N4 179°; C2-C3-N4-H15 63°; C2-C3-C7-C8 -105° | 0.00 |
| 2 | C1-C2-C3-N4 -60°; C2-C3-N4-H15 66°; C2-C3-C7-C8 -102° | 0.44 |
| 3 | C1-C2-C3-N4 -59°; C2-C3-N4-H15 -61°; C2-C3-C7-C8 151° | 5.06 |
| 4 | C1-C2-C3-N4 -61°; C2-C3-N4-H15 166°; C2-C3-C7-C8 149° | 6.41 |
| 5 | C1-C2-C3-N4 61°; C2-C3-N4-H15 51°; C2-C3-C7-C8 159° | 7.37 |

**CC[C@@](N)(C#N)CC(F)(F)F**

| conformer | shape | relative energy (kJ/mol) |
| --- | --- | --- |
| 1 | C1-C2-C3-N4 -59°; C2-C3-N4-H17 62°; C2-C3-C7-C8 -173°; C3-C7-C8-F9 -55° | 0.00 |
| 2 | C1-C2-C3-N4 -178°; C2-C3-N4-H17 57°; C2-C3-C7-C8 -176°; C3-C7-C8-F9 -175° | 1.20 |
| 3 | C1-C2-C3-N4 -58°; C2-C3-N4-H17 179°; C2-C3-C7-C8 -52°; C3-C7-C8-F9 -48° | 3.01 |
| 4 | C1-C2-C3-N4 60°; C2-C3-N4-H17 57°; C2-C3-C7-C8 -57°; C3-C7-C8-F9 -54° | 5.06 |
| 5 | C1-C2-C3-N4 -62°; C2-C3-N4-H17 -56°; C2-C3-C7-C8 54°; C3-C7-C8-F9 47° | 6.55 |